Calculated vibrations (gas phase, harmonic):

**O=C[C@H]1CO[C@@H]2NCC[C@H]12, C7H11NO2**

Vibrational wavenumbers, cm⁻¹: 52, 85, 161, 177, 222, 294, 405, 450, 536, 625, 675, 721, 767, 808, 845, 873, 904, 929, 946, 960, 982, 1003, 1034, 1069, 1095, 1127, 1130, 1160, 1202, 1224, 1233, 1257, 1278, 1300, 1313, 1339, 1356, 1378, 1388, 1402, 1419, 1458, 1496, 1525, 1542, 1782, 2914, 2993, 3018, 3056, 3067, 3079, 3097, 3115, 3119, 3132, 3563
Zero-point energy: 473.0 kJ/mol
Entropy at 298.15 K (vibrations below 60 cm^-1 counted as 60): 384.7 J/(mol K)
Rotational constants (GHz): 2.569, 1.091, 1.022

**O=C[C@H]1CO[C@@H]2NCC[C@@H]12, C7H11NO2**

Vibrational wavenumbers, cm⁻¹: 66, 83, 120, 189, 224, 275, 378, 423, 539, 599, 623, 644, 709, 807, 831, 876, 918, 928, 958, 996, 1005, 1027, 1064, 1067, 1100, 1146, 1161, 1191, 1207, 1215, 1238, 1258, 1300, 1302, 1346, 1355, 1376, 1404, 1411, 1422, 1432, 1462, 1506, 1514, 1531, 1776, 2924, 2928, 3047, 3049, 3058, 3061, 3078, 3091, 3122, 3130, 3570
Zero-point energy: 472.9 kJ/mol
Entropy at 298.15 K (vibrations below 60 cm^-1 counted as 60): 388.6 J/(mol K)
Rotational constants (GHz): 2.197, 1.196, 0.944

**O=C[C@H]1CO[C@H]2OCC[C@H]2[C@@H]1C(F)(F)F, C9H11F3O3**

Vibrational wavenumbers, cm⁻¹: 58, 68, 82, 91, 123, 153, 168, 224, 243, 291, 321, 334, 382, 444, 475, 530, 564, 588, 621, 657, 720, 752, 775, 832, 857, 899, 910, 943, 945, 965, 984, 1018, 1041, 1093, 1105, 1115, 1122, 1166, 1171, 1186, 1212, 1230, 1241, 1272, 1284, 1295, 1311, 1331, 1334, 1343, 1376, 1385, 1386, 1408, 1417, 1425, 1441, 1502, 1513, 1539, 1785, 2932, 3024, 3034, 3050, 3061, 3071, 3073, 3093, 3098, 3111, 3152
Zero-point energy: 530.8 kJ/mol
Entropy at 298.15 K (vibrations below 60 cm^-1 counted as 60): 475.7 J/(mol K)
Rotational constants (GHz): 0.808, 0.540, 0.453

**O=C[C@H]1CO[C@H]2OCC[C@@H]2[C@H]1C(F)(F)F, C9H11F3O3**

Vibrational wavenumbers, cm⁻¹: 39, 55, 75, 101, 119, 133, 201, 238, 270, 288, 313, 353, 363, 406, 448, 520, 530, 547, 585, 642, 672, 710, 728, 851, 881, 884, 929, 950, 955, 996, 1007, 1036, 1073, 1103, 1131, 1136, 1157, 1169, 1185, 1192, 1212, 1219, 1238, 1266, 1280, 1290, 1302, 1308, 1325, 1355, 1374, 1390, 1395, 1417, 1432, 1437, 1450, 1504, 1508, 1538, 1774, 2892, 2974, 3000, 3041, 3057, 3061, 3069, 3086, 3111, 3128, 3138
Zero-point energy: 529.6 kJ/mol
Entropy at 298.15 K (vibrations below 60 cm^-1 counted as 60): 478.2 J/(mol K)
Rotational constants (GHz): 0.811, 0.559, 0.386

**O=C[C@H]1COC[C@H](CN[C@@H]2Cc3cn[nH]c3N2)C1, C12H18N4O2**

Vibrational wavenumbers, cm⁻¹: 23, 26, 49, 72, 91, 136, 141, 153, 211, 219, 238, 275, 288, 316, 380, 384, 425, 434, 451, 471, 503, 544, 621, 653, 665, 680, 710, 721, 762, 810, 831, 843, 870, 877, 894, 914, 922, 937, 957, 974, 975, 1014, 1023, 1059, 1067, 1082, 1102, 1130, 1143, 1148, 1151, 1162, 1180, 1204, 1227, 1232, 1246, 1269, 1280, 1290, 1312, 1327, 1330, 1331, 1352, 1359, 1375, 1388, 1397, 1402, 1415, 1422, 1425, 1427, 1465, 1482, 1495, 1500, 1502, 1510, 1518, 1598, 1629, 1781, 2915, 2961, 2963, 2992, 3010, 3024, 3029, 3041, 3048, 3084, 3090, 3091, 3094, 3139, 3251, 3475, 3547, 3700
Zero-point energy: 805.4 kJ/mol
Entropy at 298.15 K (vibrations below 60 cm^-1 counted as 60): 534.6 J/(mol K)
Rotational constants (GHz): 0.987, 0.163, 0.157

**O=C[C@H]1COC[C@@H]1OC(F)(F)F, C6H7F3O3**

Vibrational wavenumbers, cm⁻¹: 20, 38, 77, 83, 152, 172, 219, 265, 328, 381, 448, 484, 588, 628, 660, 683, 704, 779, 843, 879, 928, 946, 969, 985, 1038, 1089, 1114, 1131, 1144, 1191, 1226, 1239, 1268, 1280, 1301, 1321, 1350, 1355, 1390, 1413, 1435, 1511, 1525, 1781, 2936, 3026, 3056, 3096, 3112, 3130, 3143
Zero-point energy: 358.1 kJ/mol
Entropy at 298.15 K (vibrations below 60 cm^-1 counted as 60): 439.2 J/(mol K)
Rotational constants (GHz): 1.609, 0.623, 0.554